Calculated positions (Å), relaxed molecules. Atoms in the order of the SMILES, hydrogens last

Positions:
N1 1.811 -1.632 -1.773
C2 1.880 -0.770 -1.003
C3 2.089 0.287 -0.064
C4 1.157 0.874 0.699
C5 -0.289 0.573 0.743
O6 -1.042 1.093 1.522
O7 -0.657 -0.345 -0.175
C8 -2.031 -0.647 -0.222
Cl9 -2.913 0.553 -1.182
H10 3.116 0.614 0.023
H11 1.454 1.655 1.383
H12 -2.114 -1.601 -0.723
H13 -2.460 -0.650 0.773

Bonds of each atom but hydrogen, with their lengths:
N1: C2 1.158
C2: N1 1.158, C3 1.429
C3: C2 1.429, C4 1.340, H10 1.081
C4: C3 1.340, C5 1.478, H11 1.080
C5: C4 1.478, O6 1.202, O7 1.349
O6: C5 1.202
O7: C5 1.349, C8 1.408
C8: O7 1.408, Cl9 1.772, H12 1.081, H13 1.084
Cl9: C8 1.772

Double bonds: C3=C4, C5=O6
Triple bond: N1#C2

SMILES: N#C/C=C\C(=O)OCCl

Positions:
C1 -3.332 -0.003 -2.146
C2 -2.240 -0.309 -1.447
C3 -2.259 -0.317 0.053
O4 -1.024 0.241 0.505
C5 -0.657 -0.099 1.768
C6 0.587 0.134 2.194
P7 1.875 0.795 1.105
C8 1.293 2.527 0.890
C9 3.190 1.070 2.356
C10 -0.935 -0.668 -2.092
C11 -0.312 -1.950 -1.569
C12 1.164 -2.102 -1.806
O13 -0.968 -2.791 -0.993
H14 -4.248 0.298 -1.654
H15 -3.340 -0.052 -3.226
H16 -2.338 -1.345 0.407
H17 -3.097 0.269 0.434
H18 -1.430 -0.542 2.386
H19 0.825 -0.136 3.215
H20 1.101 3.009 1.848
H21 0.377 2.520 0.302
H22 2.051 3.092 0.346
H23 4.015 1.611 1.893
H24 2.828 1.643 3.211
H25 3.570 0.110 2.702
H26 -0.211 0.137 -1.945
H27 -1.065 -0.783 -3.170
H28 1.689 -1.413 -1.140
H29 1.420 -1.825 -2.829
H30 1.474 -3.122 -1.599

Bonds of each atom but hydrogen, with their lengths:
C1: C2 1.332, H14 1.082, H15 1.081
C2: C1 1.332, C3 1.500, C10 1.499
C3: C2 1.500, O4 1.429, H16 1.090, H17 1.091
O4: C3 1.429, C5 1.358
C5: O4 1.358, C6 1.335, H18 1.084
C6: C5 1.335, P7 1.812, H19 1.083
P7: C6 1.812, C8 1.840, C9 1.836
C8: P7 1.840, H20 1.089, H21 1.089, H22 1.091
C9: P7 1.836, H23 1.090, H24 1.091, H25 1.089
C10: C2 1.499, C11 1.518, H26 1.093, H27 1.092
C11: C10 1.518, C12 1.503, O13 1.212
C12: C11 1.503, H28 1.093, H29 1.090, H30 1.086
O13: C11 1.212

Double bonds: C1=C2, C5=C6, C11=O13

SMILES: C=C(CO/C=C\P(C)C)CC(C)=O